Geometry (computed, gas phase, Å, at the energy minimum)

N[C@@H](NO)[C@@]12CCCC[C@@]1(N)CN2, C8H18N4O:

31
C8H18N4O
H 0.3731 -0.7049 2.4918
C -1.0885 -0.2650 -1.3428
H -1.7172 2.8205 0.9185
H 1.9753 0.3493 0.2799
H -0.3741 1.2073 2.5220
H -1.4049 -1.2738 -1.6004
N 0.3268 -2.5245 -0.2842
H -1.9609 -0.3836 1.7866
C 1.7781 -0.6031 -0.2088
C 0.5063 -1.2091 0.3294
H -2.3469 1.8007 -0.1835
C 1.5382 -0.4154 -1.7289
H 0.2232 1.2507 -2.1401
H 1.6867 -1.3796 -2.2175
C 0.1605 0.1626 -2.1601
H 0.1066 1.7655 -0.2358
C -0.6868 -0.2287 0.1227
H -0.0236 -2.4066 2.1334
H -0.5846 -2.8897 -0.0359
H 1.2802 3.0401 2.0047
N -1.8232 1.8422 0.6802
H 2.6390 -1.2546 -0.0562
N 0.2491 1.4648 1.7607
N -1.3853 -0.9761 1.1990
H 2.3136 0.2329 -2.1390
H 0.3677 -2.4892 -1.2918
C -0.4907 1.2558 0.5209
C -0.0506 -1.3854 1.7579
H -1.9223 0.3922 -1.5971
H -0.0001 -0.0966 -3.2076
O 0.3351 2.9014 1.9220

Rotational constants (GHz): 1.149, 0.696, 0.640

N[C@@H](NO)[C@@]12CCCC[C@]1(N)CN2, C8H18N4O:

31
C8H18N4O
H -2.0043 1.7212 -0.9776
C -0.1959 0.7999 -1.0539
H 1.6457 1.9816 -0.8886
N -0.5805 1.0550 2.0968
H -0.0225 -2.4782 -1.4800
C -0.8242 -0.0383 -2.1696
N 1.6291 -0.1854 -0.6972
O 1.8718 0.6987 3.3782
H -1.3753 0.6426 -2.8223
H 2.4642 -0.1544 -0.1256
N 1.6108 -0.0758 2.1918
H -2.1853 -1.6750 -2.4853
H -1.1250 0.2400 2.3469
H -2.5068 -0.7683 -1.0155
H 1.5509 1.1169 -2.4431
C 1.2819 1.0803 -1.3875
H -0.3302 1.5245 2.9580
C 0.6362 0.6827 1.3984
C -0.2867 -1.4500 0.3893
H 1.1439 -0.8996 2.5591
H 1.1452 1.6132 1.1427
C 0.3811 -0.1096 0.1012
H 0.4347 -2.1078 0.8822
N -1.0412 1.9334 -0.7531
H -1.4186 -3.0127 -0.5517
H -1.0239 2.1451 0.2372
C -1.7060 -1.1639 -1.6495
H 2.8246 0.8051 3.3521
H -1.1160 -1.2997 1.0876
C -0.8461 -2.1339 -0.8516
H -0.0318 -0.4877 -2.7693

Rotational constants (GHz): 1.296, 0.606, 0.563

N[C@@H](NO)[C@]12CCCC[C@@]1(N)CN2, C8H18N4O:

31
C8H18N4O
H 1.3523 1.9932 1.7540
H 0.8375 -2.5814 0.9549
H 2.2570 -2.3848 -1.1559
C 0.0505 0.1903 -0.3247
C 0.2033 0.1151 1.2379
C 1.7025 -1.9166 0.8891
C -1.4152 0.3353 -0.7828
H -0.9507 -0.1307 -2.7062
H -1.7782 2.2635 -0.2923
N -1.4015 0.6375 -2.2230
N -0.9454 -0.4035 1.9420
N 0.7986 1.4676 -0.2748
H -0.7616 -0.4464 2.9351
H -0.3774 2.2395 1.3908
H 2.3249 -0.0015 1.5659
H 0.4531 2.1861 -0.8987
H 0.9546 -0.4878 -2.1474
H 2.7796 -0.8036 -0.5912
C 1.4529 -0.6473 1.6846
H -0.0237 -1.7059 -1.3233
C 1.9585 -1.5234 -0.5570
O -2.7669 0.5387 -2.6783
H -1.7472 0.1941 1.7830
C 0.5031 1.6380 1.1683
H -2.8954 1.3692 -3.1400
H -1.9215 -0.6173 -0.5968
N -2.1601 1.3512 -0.0698
H 2.5598 -2.4511 1.3002
H -3.1064 1.3451 -0.4287
C 0.7084 -0.9057 -1.1678
H 1.3546 -0.8575 2.7529

Rotational constants (GHz): 1.283, 0.638, 0.538